# Geometry, calculated (gas phase, Å, at the energy minimum)

21
C6H10O3S2
C -1.2560 0.0749 -2.3050
C -1.3398 1.3474 0.5778
O -1.7315 -0.0144 0.7837
C -0.0031 1.2938 -0.1568
H -0.7536 -0.8552 -2.0458
O 1.1532 1.0942 -2.5283
O -0.7784 -2.0391 0.7179
H -2.1280 1.8422 0.0118
H -2.1973 0.1795 -1.7696
H 0.6521 2.1232 0.1071
C 0.5599 -0.0541 0.2478
S 1.5678 0.1594 1.7416
H -1.2366 1.8311 1.5475
H 1.2070 -2.1798 2.2157
C 2.0691 -1.5454 2.0337
H -1.4316 0.1046 -3.3775
C -0.6793 -0.8534 0.6006
S -0.1665 1.4650 -1.9700
H 1.1479 -0.5315 -0.5357
H 2.7041 -1.5219 2.9158
H 2.6405 -1.9205 1.1880

Structure: CS[C@H]1C(=O)OC[C@@H]1[S@](C)=O

21
C6H10O3S2
H 2.9251 0.5674 1.6328
O -0.3874 -0.7122 -2.4613
S 0.7117 1.3324 1.0898
O -0.2641 -2.3436 1.3084
H -1.6777 1.8670 -2.7061
H -1.7367 0.1295 0.6974
C 0.7392 -1.4350 1.2908
H 2.8192 2.3272 1.3828
H -2.2517 -2.1981 0.8485
C 0.3810 -0.2823 0.3604
H -2.2375 1.9593 -1.0153
H 0.9522 -0.4036 -0.5672
S -1.5446 -0.2228 -1.6729
O 1.7368 -1.5703 1.9326
C -1.4710 1.5671 -1.6819
C 2.5116 1.3533 1.0101
H -1.1768 -2.5920 -0.5154
H 2.8445 1.2422 -0.0195
C -1.0972 -0.4967 0.0738
H -0.4825 1.8963 -1.3714
C -1.2942 -1.9850 0.3836

Structure: CS[C@H]1C(=O)OC[C@@H]1[S@@](C)=O